# Fish of single atoms of F and Li, Li7F7, computed

Start (Å):
Li (3.14, 0.69, 0.03); F (1.70, 1.42, 0.02); Li (0.14, 2.29, -0.15); F (-1.13, 1.44, 0.05); Li (-2.36, 0.37, 0.07); F (-3.46, -0.81, -0.04); Li (-4.66, -1.64, 0.01); Li (-4.59, -0.00, 0.03); Li (-4.56, 1.51, 0.12); F (-3.48, 0.71, 0.06); F (-0.86, -1.42, -0.04); F (0.13, -2.31, 0.03); Li (1.62, -1.52, 0.09); F (3.13, -0.69, 0.06)

Relaxed: Li7F7
Energy released: 30.2 eV, ±2%

Relaxed positions (Å):
Li (2.12, 0.20, 0.08); F (1.80, 1.91, 0.10); Li (0.12, 1.70, 0.05); F (-1.72, 1.92, 0.03); Li (-1.72, 0.11, -0.03); F (-3.18, -1.01, -0.05); Li (-2.35, -2.57, -0.00); Li (-4.59, 0.01, -0.06); Li (-3.29, 2.61, 0.05); F (-4.70, 1.68, -0.00); F (-0.01, -0.15, -0.00); F (-0.75, -2.96, 0.03); Li (0.67, -1.92, 0.04); F (2.35, -1.50, 0.10)

Heated to 2200 K, 1.5 ps at each temperature: Li5F5 and Li2F2

* * *

# House of single atoms of F and Li, Li6F10

Start (Å):
F (-3.62, 0.01, 0.07); Li (-1.83, -0.02, -0.04); F (-0.30, -0.05, 0.00); Li (1.39, -0.06, 0.03); F (3.11, 0.01, 0.04); F (3.53, 1.15, 0.03); F (3.51, 2.86, 0.12); F (3.52, 4.58, -0.06); Li (2.55, 5.74, 0.12); Li (1.27, 6.91, -0.05); Li (0.18, 8.13, -0.08); F (-1.02, 7.28, 0.07); Li (-2.21, 6.11, -0.06); F (-3.45, 4.99, -0.01); F (-3.56, 3.54, 0.01); F (-3.53, 1.65, 0.04)

Relaxed: Li6F10
Energy released: 558 kcal/mol, ±2%

Relaxed positions (Å):
F -1.51 2.20 0.27
Li -0.23 3.37 0.82
F 1.55 3.18 0.87
Li 3.13 2.86 1.48
F 4.88 2.52 1.56
F 4.26 2.87 -0.04
F 0.18 3.60 -1.56
F 3.51 3.24 -1.54
Li 1.79 3.37 -0.92
Li -1.31 2.53 -1.49
Li -1.08 4.89 -1.22
F -2.51 3.86 -1.61
Li -2.59 3.68 0.17
F -1.26 4.85 0.56
F -5.22 3.28 1.55
F -4.03 2.54 1.31

Heated to 2200 K, 1.5 ps at each temperature: 2 Li3F3 and 2 F2

* * *

# Stick-man of single atoms of C, C20

Start (Å):
C 1.59 0.04 0.10
C 0.89 1.41 0.09
C -0.78 1.32 0.02
C -1.55 0.09 -0.10
C -0.77 -1.28 0.05
C 0.76 -1.28 -0.02
C -0.08 -3.00 -0.04
C -0.03 -4.59 -0.04
C -0.01 -6.16 -0.03
C -3.59 -0.80 -0.01
C -2.35 -1.68 0.09
C -1.10 -2.33 -0.03
C 2.37 -1.40 -0.02
C 3.48 -0.72 0.05
C -2.67 -10.16 0.03
C -1.93 -9.15 0.06
C -1.09 -7.80 -0.02
C 1.18 -7.83 0.12
C 1.77 -9.01 -0.01
C 2.63 -10.21 -0.00

Relaxed: C20
Energy released: 664 kcal/mol, ±2%